Bond dissociation enthalpy by substituent (computed, isolated molecules, 298.15 K, ±0.03 eV)

substituent: molecule | product | bond dissociation enthalpy (eV)
- tert-butyl: C=CCNC(=O)c1cccc(C(C)(C)C)c1 | C=CC[N]C(=O)c1cccc(C(C)(C)C)c1 + [H] | 4.604
- methyl: C=CCNC(=O)c1cccc(C)c1 | C=CC[N]C(=O)c1cccc(C)c1 + [H] | 4.605
- cyclopropyl: C=CCNC(=O)c1cccc(C2CC2)c1 | C=CC[N]C(=O)c1cccc(C2CC2)c1 + [H] | 4.612
- hydroxymethyl: C=CCNC(=O)c1cccc(CO)c1 | C=CC[N]C(=O)c1cccc(CO)c1 + [H] | 4.616
- dimethylamino: C=CCNC(=O)c1cccc(N(C)C)c1 | C=CC[N]C(=O)c1cccc(N(C)C)c1 + [H] | 4.616
- fluoro: C=CCNC(=O)c1cccc(F)c1 | C=CC[N]C(=O)c1cccc(F)c1 + [H] | 4.620
- mercapto: C=CCNC(=O)c1cccc(S)c1 | C=CC[N]C(=O)c1cccc(S)c1 + [H] | 4.621
- vinyl: C=CCNC(=O)c1cccc(C=C)c1 | C=CC[N]C(=O)c1cccc(C=C)c1 + [H] | 4.627
- acetoxy: C=CCNC(=O)c1cccc(OC(C)=O)c1 | C=CC[N]C(=O)c1cccc(OC(C)=O)c1 + [H] | 4.629
- cyano: C=CCNC(=O)c1cccc(C#N)c1 | C=CC[N]C(=O)c1cccc(C#N)c1 + [H] | 4.639
- acetamido: C=CCNC(=O)c1cccc(NC(C)=O)c1 | C=CC[N]C(=O)c1cccc(NC(C)=O)c1 + [H] | 4.643
- methylsulfonyl: C=CCNC(=O)c1cccc(S(C)(=O)=O)c1 | C=CC[N]C(=O)c1cccc(S(C)(=O)=O)c1 + [H] | 4.655